# Calculated proton affinities of COC(=O)C1=CCCC1C(N)=O (isolated molecules, 298.15 K, ±0.5 kcal/mol)

| ion formed | atom | proton affinity (kcal/mol) |
| --- | --- | --- |
| COC(=O)C1=CCCC1C(N)=[OH+] | O | 223.2 |